Computed bond lengths and angles (gas phase, atoms numbered as in the SMILES, hydrogens last)

**CC(=O)C[P@@](C)c1nc2cccnc2s1**

bond: length (Å)
C1-C2: 1.505
C2=O3: 1.214
C2-C4: 1.508
C4-P5: 1.860
P5-C6: 1.830
P5-C7: 1.825
C7:N8: 1.303
N8:C9: 1.378
C9:C10: 1.395
C10:C11: 1.383
C11:C12: 1.401
C12:N13: 1.332
N13:C14: 1.329
C14:S15: 1.735
S15:C7: 1.749
C14:C9: 1.406
C1-H16: 1.089
C1-H17: 1.085
C1-H18: 1.092
C4-H19: 1.090
C4-H20: 1.090
C6-H21: 1.090
C6-H22: 1.088
C6-H23: 1.089
C10-H24: 1.080
C11-H25: 1.080
C12-H26: 1.082

angle: value (degrees)
C1-C2-O3: 121.9
C1-C2-C4: 117.5
O3-C2-C4: 120.6
C2-C4-P5: 114.3
C4-P5-C6: 102.7
C4-P5-C7: 99.2
C6-P5-C7: 100.6
P5-C7-N8: 121.0
P5-C7-S15: 122.9
N8-C7-S15: 116.1
C7-N8-C9: 110.4
N8-C9-C10: 126.8
N8-C9-C14: 115.4
C10-C9-C14: 117.7

**CC(=O)CS(=O)(=O)[C@@H](O)Oc1ncc(O)c(S(C)(=O)=O)c1NO**

bond: length (Å)
C1-C2: 1.493
C2=O3: 1.217
C2-C4: 1.516
C4-S5: 1.796
S5=O6: 1.430
S5=O7: 1.438
S5-C8: 1.874
C8-O9: 1.359
C8-O10: 1.398
O10-C11: 1.368
C11:N12: 1.316
N12:C13: 1.328
C13:C14: 1.397
C14-O15: 1.341
C14:C16: 1.405
C16-S17: 1.771
S17-C18: 1.759
S17=O19: 1.433
S17=O20: 1.443
C16:C21: 1.401
C21-N22: 1.416
N22-O23: 1.441
C21:C11: 1.392
C1-H24: 1.090
C1-H25: 1.091
C1-H26: 1.085
C4-H27: 1.089
C4-H28: 1.087
C8-H29: 1.087
O9-H30: 0.976
C13-H31: 1.081
O15-H32: 0.973
C18-H33: 1.086
C18-H34: 1.088
C18-H35: 1.086
N22-H36: 1.013
O23-H37: 0.967

angle: value (degrees)
C1-C2-O3: 122.8
C1-C2-C4: 117.2
O3-C2-C4: 120.0
C2-C4-S5: 110.2
C4-S5-O6: 107.3
C4-S5-O7: 106.3
C4-S5-C8: 103.9
O6-S5-O7: 121.0
O6-S5-C8: 107.6
O7-S5-C8: 109.5
S5-C8-O9: 111.2
S5-C8-O10: 108.2
O9-C8-O10: 110.0
C8-O10-C11: 117.2

**CC(=O)CS(=O)(=O)[C@@]1(C(C)C)[C@H](O)CCS[C@H]1NC(C)=O**

bond: length (Å)
C1-C2: 1.499
C2=O3: 1.206
C2-C4: 1.532
C4-S5: 1.792
S5=O6: 1.441
S5=O7: 1.444
S5-C8: 1.873
C8-C9: 1.565
C9-C10: 1.531
C9-C11: 1.531
C8-C12: 1.563
C12-O13: 1.414
C12-C14: 1.524
C14-C15: 1.516
C15-S16: 1.803
S16-C17: 1.819
C17-N18: 1.439
N18-C19: 1.369
C19-C20: 1.502
C19=O21: 1.219
C17-C8: 1.549
C1-H22: 1.090
C1-H23: 1.085
C1-H24: 1.091
C4-H25: 1.088
C4-H26: 1.088
C9-H27: 1.089
C10-H28: 1.088
C10-H29: 1.090
C10-H30: 1.089
C11-H31: 1.091
C11-H32: 1.085
C11-H33: 1.088
C12-H34: 1.095
O13-H35: 0.964
C14-H36: 1.092
C14-H37: 1.085
C15-H38: 1.088
C15-H39: 1.092
C17-H40: 1.087
N18-H41: 1.004
C20-H42: 1.089
C20-H43: 1.088
C20-H44: 1.086

angle: value (degrees)
C1-C2-O3: 123.7
C1-C2-C4: 117.0
O3-C2-C4: 119.3
C2-C4-S5: 108.3
C4-S5-O6: 106.8
C4-S5-O7: 107.9
C4-S5-C8: 108.8
O6-S5-O7: 116.6
O6-S5-C8: 109.0
O7-S5-C8: 107.5
S5-C8-C9: 106.9
S5-C8-C12: 100.5
S5-C8-C17: 108.2
C9-C8-C12: 114.9

**CC(=O)CS(=O)(=O)c1nnn[nH]1**

bond: length (Å)
C1-C2: 1.501
C2=O3: 1.207
C2-C4: 1.523
C4-S5: 1.773
S5=O6: 1.429
S5=O7: 1.424
S5-C8: 1.761
C8:N9: 1.310
N9:N10: 1.360
N10:N11: 1.294
N11:N12: 1.336
N12:C8: 1.335
C1-H13: 1.090
C1-H14: 1.090
C1-H15: 1.085
C4-H16: 1.091
C4-H17: 1.092
N12-H18: 1.007

angle: value (degrees)
C1-C2-O3: 123.4
C1-C2-C4: 115.3
O3-C2-C4: 121.4
C2-C4-S5: 114.6
C4-S5-O6: 110.2
C4-S5-O7: 107.2
C4-S5-C8: 102.2
O6-S5-O7: 121.3
O6-S5-C8: 105.5
O7-S5-C8: 108.8
S5-C8-N9: 127.1
S5-C8-N12: 123.4
N9-C8-N12: 109.4
C8-N9-N10: 105.0

**CC(=O)CSC(C)(C)c1cccc(NC(=O)c2cn[nH]n2)n1**

bond: length (Å)
C1-C2: 1.508
C2=O3: 1.206
C2-C4: 1.526
C4-S5: 1.795
S5-C6: 1.841
C6-C7: 1.528
C6-C8: 1.524
C6-C9: 1.517
C9:C10: 1.394
C10:C11: 1.385
C11:C12: 1.388
C12:C13: 1.391
C13-N14: 1.400
N14-C15: 1.362
C15=O16: 1.217
C15-C17: 1.482
C17:C18: 1.401
C18:N19: 1.330
N19:N20: 1.324
N20:N21: 1.317
C13:N22: 1.335
N22:C9: 1.336
N21:C17: 1.335
C1-H23: 1.091
C1-H24: 1.086
C1-H25: 1.091
C4-H26: 1.093
C4-H27: 1.090
C7-H28: 1.090
C7-H29: 1.087
C7-H30: 1.089
C8-H31: 1.091
C8-H32: 1.089
C8-H33: 1.086
C10-H34: 1.078
C11-H35: 1.081
C12-H36: 1.076
N14-H37: 1.009
C18-H38: 1.074
N20-H39: 1.004

angle: value (degrees)
C1-C2-O3: 122.4
C1-C2-C4: 114.5
O3-C2-C4: 123.0
C2-C4-S5: 116.4
C4-S5-C6: 102.2
S5-C6-C7: 104.2
S5-C6-C8: 110.7
S5-C6-C9: 108.6
C7-C6-C8: 109.0
C7-C6-C9: 112.2
C8-C6-C9: 111.9
C6-C9-C10: 122.1
C6-C9-N22: 116.1
C10-C9-N22: 121.7

**CC(=O)CS[C@@H]1CCC[C@H](S(=O)(=O)c2cn[nH]n2)C1**

bond: length (Å)
C1-C2: 1.503
C2=O3: 1.215
C2-C4: 1.516
C4-S5: 1.813
S5-C6: 1.821
C6-C7: 1.523
C7-C8: 1.526
C8-C9: 1.525
C9-C10: 1.525
C10-S11: 1.789
S11=O12: 1.429
S11=O13: 1.434
S11-C14: 1.757
C14:C15: 1.399
C15:N16: 1.332
N16:N17: 1.324
N17:N18: 1.314
C10-C19: 1.529
C19-C6: 1.528
N18:C14: 1.335
C1-H20: 1.086
C1-H21: 1.089
C1-H22: 1.091
C4-H23: 1.091
C4-H24: 1.087
C6-H25: 1.095
C7-H26: 1.090
C7-H27: 1.093
C8-H28: 1.090
C8-H29: 1.094
C9-H30: 1.092
C9-H31: 1.088
C10-H32: 1.096
C15-H33: 1.074
N17-H34: 1.005
C19-H35: 1.090
C19-H36: 1.089

angle: value (degrees)
C1-C2-O3: 122.3
C1-C2-C4: 117.4
O3-C2-C4: 120.3
C2-C4-S5: 114.3
C4-S5-C6: 103.8
S5-C6-C7: 113.5
S5-C6-C19: 111.8
C7-C6-C19: 111.8
C6-C7-C8: 110.4
C7-C8-C9: 110.9
C8-C9-C10: 109.7
C9-C10-S11: 111.9
C9-C10-C19: 112.7
S11-C10-C19: 110.2